Electron affinities of radicals (calculated, gas phase, 298.15 K, ±0.5 kcal/mol):

| radical | anion | electron affinity (kcal/mol) |
| --- | --- | --- |
| C[N]c1cccc(SC)c1 | C[N-]c1cccc(SC)c1 | 41.4 |
| N#C[C]1CCC(=O)C(C(F)(F)F)C1 | N#C[C-]1CCC(=O)C(C(F)(F)F)C1 | 47.8 |
| CS(=O)(=O)CO[O] | CS(=O)(=O)CO[O-] | 55.3 |
| N#CC1C[CH]C(=O)C(C(F)(F)F)C1 | N#CC1C[CH-]C(=O)C(C(F)(F)F)C1 | 58.3 |
| [CH2]S(=O)(=O)N1CCC(F)CC1=O | [CH2-]S(=O)(=O)N1CCC(F)CC1=O | 60.9 |
| [CH2]S(=O)(=O)COO | [CH2-]S(=O)(=O)COO | 63.4 |
| CS(=O)(=O)N1CCC(F)[CH]C1=O | CS(=O)(=O)N1CCC(F)[CH-]C1=O | 64.2 |
| N#CC1CCC(=O)[C](C(F)(F)F)C1 | N#CC1CCC(=O)[C-](C(F)(F)F)C1 | 68.0 |
| [O]C(=O)N1CCC(Cc2ccccc2)C1 | O=C([O-])N1CCC(Cc2ccccc2)C1 | 75.9 |
| [C]#Cc1ccc(C=O)s1 | [C-]#Cc1ccc(C=O)s1 | 84.9 |